**Reaction enthalpies from bond strengths (computed, gas phase, 298.15 K, bond dissociation enthalpies in kJ/mol, ±1.9 kJ/mol)**

C=C(C)CC(=N)O + S (hydrogen sulfide) -> C=C(C)CC(=N)S + O (water): ΔH 14 kJ/mol
  broken: C-O in C=C(C)CC(=N)O 456, S-H in S (hydrogen sulfide) 380
  formed: C-S in C=C(C)CC(=N)S 326, O-H in O (water) 496